# Computed enthalpies of isomers of C11H21NO3S2 (isolated molecules, 298.15 K, machine-learned potential, ±1.1 kJ/mol)

isomer,ΔH relative to the lowest isomer listed (kJ/mol)
CC[C@H]1CC[C@H](S(N)(=O)=O)[C@@H]2SCC[C@@]2(O)C1,0
CC[C@H]1CC[C@H](S(N)(=O)=O)[C@H]2SCC[C@]2(O)C1,6
CC[C@H]1CC[C@@H](S(N)(=O)=O)[C@H]2SCC[C@]2(O)C1,5
CC[C@H]1CC[C@H](S(N)(=O)=O)[C@@H]2SCC[C@]2(O)C1,10